# Calculated geometry (isolated molecules, Å, at the energy minimum)

28
C9H16N2S
N 1.4864 -2.0131 0.8678
S 0.9059 1.7971 1.9320
H -1.2316 -1.0329 1.4769
C 1.2493 -0.6115 1.1845
H 2.7248 0.9106 0.5523
H 2.8678 0.4085 2.2606
H 0.4612 -1.3363 -1.6205
H 1.1311 0.2946 -1.6578
H -0.9675 0.2125 -2.9885
C 0.0555 -2.4455 0.7363
C -0.0590 1.3067 0.4500
H 1.9175 -2.0835 -0.0475
C 0.1416 -0.1952 0.2208
C 2.1837 0.5556 1.4296
C -1.4701 1.7395 0.1273
N -0.8447 -1.2476 0.5645
H -1.6524 2.7853 0.3740
H -2.2016 1.1313 0.6615
H -1.7881 -0.5886 -1.6591
H -0.2470 -2.9794 1.6344
H 0.7290 -0.6610 2.1463
C -1.0489 0.1730 -1.9012
H -0.0401 -3.1119 -0.1176
H -2.5971 1.6606 -1.7345
H 0.5553 1.7668 -0.3271
C -1.5669 1.5352 -1.3988
C 0.2915 -0.3061 -1.3007
H -0.9857 2.3352 -1.8656
SMILES: C1CC[C@@]23NCN[C@H]2CS[C@@H]3C1

26
C8H15NO2
C 0.8691 -1.9152 0.2812
H 2.7690 -0.9612 -0.0305
H 1.2728 -2.8934 0.0167
C 0.6104 2.3815 0.1166
H -0.1907 3.8840 -0.6392
C 0.1560 -1.3007 -0.9206
O 1.0030 2.9997 1.0704
H 2.4524 -1.3902 1.6574
H -0.6545 0.5719 -1.5837
H -3.0405 -0.1500 -1.1060
H 1.6268 0.9336 -0.9873
H -0.6792 -1.9265 -1.2342
C -0.3228 0.1294 -0.6416
C -2.7338 -0.5110 -0.1232
C 1.9918 -1.0020 0.7503
H -1.1609 -0.1810 1.3204
H -1.7223 1.2628 0.5163
O -0.1022 2.9523 -0.8764
N 1.4414 0.3143 1.0373
H 0.1679 -2.0613 1.1044
H 0.8542 -1.2692 -1.7628
H -2.5802 -1.5868 -0.1969
C 0.8970 0.9256 -0.1558
C -1.4803 0.2094 0.3547
H -3.5614 -0.3464 0.5652
H 2.1169 0.9306 1.4672
SMILES: CC[C@@H]1CCCN[C@@H]1C(=O)O

25
C8H12N2O3
H -1.4134 -0.3537 1.1371
H 1.4686 1.0858 -0.6751
C -0.8491 -0.5453 -0.9652
O -1.3221 0.4803 -3.1353
C -1.2987 1.5510 0.1685
H -0.0413 -0.5330 2.8666
N -1.4541 1.7041 -1.1939
C 1.4638 1.1580 0.4099
H 0.1596 1.2303 2.7750
H 2.4773 0.9728 0.7602
H -0.2153 -3.3388 -1.2321
H 0.3083 -2.6633 0.3124
H 1.1745 2.1740 0.7061
O -1.5000 2.4040 0.9964
C 0.4180 -1.3122 -1.3347
C -0.7577 0.1371 0.4206
C 0.5615 0.2678 2.4401
O 1.2641 -0.8270 -2.0453
C 0.5239 -2.6931 -0.7549
N 0.5852 0.1427 0.9869
C -1.2069 0.5608 -1.9434
H -1.7588 2.5677 -1.6146
H 1.5797 0.1657 2.8114
H 1.5194 -3.0896 -0.9258
H -1.6867 -1.2462 -0.9709
SMILES: CC(=O)[C@@H]1C(=O)NC(=O)[C@@H]1N(C)C

25
C8H12N2O3
H -4.2866 -0.3615 0.4694
H -3.3798 1.1329 0.8698
N 0.0738 1.7158 -1.3936
H 2.7031 -0.1263 1.8639
H 0.2390 2.5334 -1.9597
H -0.0534 -1.3138 -0.9935
C 0.8304 0.5578 -1.5037
H 2.8550 -2.2287 0.7577
C -0.9032 1.6782 -0.4216
H -0.7360 0.3888 1.2710
C -3.3467 0.0445 0.8287
H 2.7210 0.7377 0.3179
C -0.8704 0.2825 0.1945
H 2.8346 -1.4925 -0.8584
O -1.6391 2.5896 -0.1384
C 2.2096 -1.8722 -0.0436
H 1.6233 -2.7115 -0.4131
O 1.7505 0.4120 -2.2664
C 2.0741 0.2491 1.0594
O -2.3499 -1.2096 -0.9431
H 1.4035 0.9971 1.4822
N 1.3130 -0.8597 0.5024
H -3.1512 -0.3157 1.8400
C -2.2235 -0.3918 -0.0629
C 0.3091 -0.4361 -0.4588
SMILES: CC(=O)[C@@H]1C(=O)NC(=O)[C@H]1N(C)C